Calculated positions (Å), a relaxed molecule. Atoms in the order of the SMILES, hydrogens last

O=[N+]([O-])Oc1ccco1

Positions:
O1 3.116 -0.972 -1.546
N2 1.972 -0.907 -1.241
O3 1.014 -1.549 -1.534
O4 1.729 0.245 -0.279
C5 0.451 0.290 0.121
C6 -0.603 1.030 -0.302
C7 -1.686 0.668 0.557
C8 -1.196 -0.263 1.414
O9 0.117 -0.508 1.163
H10 -0.597 1.734 -1.114
H11 -2.691 1.048 0.539
H12 -1.628 -0.819 2.224

Angles: O1–N2–O3 133°, O1–N2–O4 111°, O3–N2–O4 116°, N2–O4–C5 112°, O4–C5–C6 132°, O4–C5–O9 116°, C6–C5–O9 112°, C5–C6–C7 105°, C6–C7–C8 106°, C7–C8–O9 111°, C5–O9–C8 106°